Computed tautomers (gas phase, 298.15 K, ±1.6 kJ/mol)

| tautomer A | tautomer B | ΔH (A to B) (kJ/mol) | ΔG (A to B) (kJ/mol) |
| --- | --- | --- | --- |
| NC=CC(C=O)C1CC1 | N=CCC(=CO)C1CC1 | 28 | 25 |
| NC=CC(C=O)C1CC1 | N=CCC(C=O)C1CC1 | -5 | -8 |
| NC=CC(C=O)C1CC1 | NC=CC(=CO)C1CC1 | 10 | 11 |
| O=CC(C=CO)CO | O=CCC(C=O)CO | -19 | -23 |
| O=CC(C=CO)CO | O=CCC(=CO)CO | 5 | 2 |
| O=CC(C=CO)CO | OC=CC(=CO)CO | 36 | 31 |